Heats of reaction (calculated, isolated molecules, 298.15 K, machine-learned potential, ±0.8 kcal/mol):

reaction	heat of reaction (kcal/mol)
CSCC(=O)N(c1nccnn1)P(C)C + hydrogen peroxide (OO) -> CP(C)N(C(=O)CS(C)=O)c1nccnn1 + water (O)	-49.4
CSCC(=O)N(c1nccnn1)P(C)C + water (O) -> CP(C)Nc1nccnn1 + CSCC(=O)O	-5.9
CSCC(=O)N(c1nccnn1)P(C)C + nitric acid (O[N+](=O)[O-]) -> CSCC(=O)N(c1nncc([N+](=O)[O-])n1)P(C)C + water (O)	-24.2
CSCC(=O)N(c1nccnn1)P(C)C + chlorine (ClCl) -> CSCC(=O)N(c1ncc(Cl)nn1)P(C)C + hydrogen chloride (Cl)	-28.1
O=[N+]([O-])c1nccc(C(F)(F)F)n1 + nitric acid (O[N+](=O)[O-]) -> O=[N+]([O-])c1cc(C(F)(F)F)nc([N+](=O)[O-])n1 + water (O)	-20.4
O=[N+]([O-])c1nccc(C(F)(F)F)n1 + chlorine (ClCl) -> O=[N+]([O-])c1ncc(Cl)c(C(F)(F)F)n1 + hydrogen chloride (Cl)	-22.7
O=[N+]([O-])c1nccc(C(F)(F)F)n1 + chlorine (ClCl) -> O=[N+]([O-])c1nc(Cl)cc(C(F)(F)F)n1 + hydrogen chloride (Cl)	-28.1
CC(=O)c1cnccc1C(F)(F)F + methanol (CO) -> COC(C)(O)c1cnccc1C(F)(F)F	-7.9
CC(=O)c1cnccc1C(F)(F)F + chlorine (ClCl) -> CC(=O)c1c(C(F)(F)F)ccnc1Cl + hydrogen chloride (Cl)	-29.2
CC(=O)c1cnccc1C(F)(F)F + nitric acid (O[N+](=O)[O-]) -> CC(=O)c1cnc([N+](=O)[O-])cc1C(F)(F)F + water (O)	-26.0
CC(=O)c1cnccc1C(F)(F)F + methane (C) -> CC(=O)c1cnccc1C + fluoroform (FC(F)F)	-1.6
CS(=O)(=O)CCCCO[N+](=O)[O-] + water (O) -> CS(=O)(=O)CCCCO + nitric acid (O[N+](=O)[O-])	4.5
CS(=O)(=O)CCCCO[N+](=O)[O-] + chlorine (ClCl) -> CS(=O)(=O)CC(Cl)CCO[N+](=O)[O-] + hydrogen chloride (Cl)	-28.2
CS(=O)(=O)CCCCO[N+](=O)[O-] + methane (C) -> CCCS(C)(=O)=O + ethyl nitrate (CCO[N+](=O)[O-])	2.7
CS(=O)(=O)CCCCO[N+](=O)[O-] + chlorine (ClCl) -> CS(=O)(=O)CCC(Cl)CO[N+](=O)[O-] + hydrogen chloride (Cl)	-29.1
CS(=O)(=O)c1cccc2cc(CN)[nH]c12 + methane (C) -> methylamine (CN) + Cc1cc2cccc(S(C)(=O)=O)c2[nH]1	4.6
CS(=O)(=O)c1cccc2cc(CN)[nH]c12 + chlorine (ClCl) -> NCc1cc2cccc(S(=O)(=O)CCl)c2[nH]1 + hydrogen chloride (Cl)	-23.5
CS(=O)(=O)c1cccc2cc(CN)[nH]c12 + chlorine (ClCl) -> CS(=O)(=O)c1cc(Cl)cc2cc(CN)[nH]c12 + hydrogen chloride (Cl)	-28.5
CS(=O)(=O)c1cccc2cc(CN)[nH]c12 + nitric acid (O[N+](=O)[O-]) -> CS(=O)(=O)c1cc([N+](=O)[O-])cc2cc(CN)[nH]c12 + water (O)	-30.7
NCc1ccc2cc(N)oc2c1 + chlorine (ClCl) -> NCc1cc2oc(N)cc2cc1Cl + hydrogen chloride (Cl)	-30.1
NCc1ccc2cc(N)oc2c1 + chlorine (ClCl) -> NCc1ccc2c(Cl)c(N)oc2c1 + hydrogen chloride (Cl)	-27.7
NCc1ccc2cc(N)oc2c1 + nitric acid (O[N+](=O)[O-]) -> NCc1ccc2cc(N)oc2c1[N+](=O)[O-] + water (O)	-26.1
NCc1ccc2cc(N)oc2c1 + chlorine (ClCl) -> Nc1cc2ccc(C(N)Cl)cc2o1 + hydrogen chloride (Cl)	-34.4
CCC1CCN(C#N)CC1 + methane (C) -> ethane (CC) + CC1CCN(C#N)CC1	2.2
CCC1CCN(C#N)CC1 + chlorine (ClCl) -> CC(Cl)C1CCN(C#N)CC1 + hydrogen chloride (Cl)	-30.9
CCC1CCN(C#N)CC1 + water (O) -> CCC1CCN(C(N)=O)CC1	-28.8
CCC1CCN(C#N)CC1 + chlorine (ClCl) -> N#CN1CCC(CCCl)CC1 + hydrogen chloride (Cl)	-28.8
O=[N+]([O-])c1coc(C2CC2)n1 + hydrogen ([H][H]) -> CCCc1nc([N+](=O)[O-])co1	-35.3
O=[N+]([O-])c1coc(C2CC2)n1 + chlorine (ClCl) -> O=[N+]([O-])c1nc(C2CC2)oc1Cl + hydrogen chloride (Cl)	-23.0
O=[N+]([O-])c1coc(C2CC2)n1 + hydrogen ([H][H]) -> CC(C)c1nc([N+](=O)[O-])co1	-36.3
O=[N+]([O-])c1coc(C2CC2)n1 + chlorine (ClCl) -> O=[N+]([O-])c1coc(C2CC2Cl)n1 + hydrogen chloride (Cl)	-26.8
C#CCC(Cl)CCc1cccs1 -> C#CCC=CCc1cccs1 + hydrogen chloride (Cl)	17.2
C#CCC(Cl)CCc1cccs1 + water (O) -> C#CCC(O)CCc1cccs1 + hydrogen chloride (Cl)	4.5
C#CCC(Cl)CCc1cccs1 + nitric acid (O[N+](=O)[O-]) -> C#CCC(Cl)CCc1ccc([N+](=O)[O-])s1 + water (O)	-27.0
C#CCC(Cl)CCc1cccs1 + chlorine (ClCl) -> C#CCC(Cl)CCc1sccc1Cl + hydrogen chloride (Cl)	-27.9
CNC1(C#N)CC(C)CC1C + water (O) -> CNC1(C(N)=O)CC(C)CC1C	-18.4
CNC1(C#N)CC(C)CC1C + methane (C) -> hydrogen cyanide (C#N) + CNC1(C)CC(C)CC1C	11.2
CNC1(C#N)CC(C)CC1C + chlorine (ClCl) -> CNC1(C#N)CC(C)(Cl)CC1C + hydrogen chloride (Cl)	-31.8
CNC1(C#N)CC(C)CC1C + chlorine (ClCl) -> CNC1(C#N)CC(C)CC1(C)Cl + hydrogen chloride (Cl)	-31.1
OB(O)C1CCCC1O + chlorine (ClCl) -> OB(O)C1C(O)CCC1Cl + hydrogen chloride (Cl)	-28.8
OB(O)C1CCCC1O -> OB(O)C1=CCCC1 + water (O)	8.1
OB(O)C1CCCC1O -> O=C1CCCC1B(O)O + hydrogen ([H][H])	9.2
OB(O)C1CCCC1O + chlorine (ClCl) -> OB(O)C1(Cl)CCCC1O + hydrogen chloride (Cl)	-30.4
CN(C)N1CCC(C(N)=O)CC1 + chlorine (ClCl) -> CN(CCl)N1CCC(C(N)=O)CC1 + hydrogen chloride (Cl)	-33.3
CN(C)N1CCC(C(N)=O)CC1 + water (O) -> CN(C)N1CCC(C(=O)O)CC1 + ammonia (N)	0.3
CN(C)N1CCC(C(N)=O)CC1 + chlorine (ClCl) -> CN(C)N1CCC(C(N)=O)CC1Cl + hydrogen chloride (Cl)	-34.3